Computed reaction thermochemistry (gas phase, 298.15 K, from a machine-learned potential, ±4 kJ/mol)

reaction: heat of reaction (kJ/mol) | ΔG (kJ/mol) | log10 K
COC(=O)CNC(=O)NCc1ccccc1 + O[N+](=O)[O-] (nitric acid) = COC(=O)CNC(=O)NCc1ccccc1[N+](=O)[O-] + O (water): -128.5 | -119.4 | 20.9
COC(=O)CNC(=O)NCc1ccccc1 + O[N+](=O)[O-] (nitric acid) = COC(=O)CNC(=O)NCc1ccc([N+](=O)[O-])cc1 + O (water): -125.0 | -119.1 | 20.9
COC(=O)CNC(=O)NCc1ccccc1 + ClCl (chlorine) = COC(=O)CNC(=O)NCc1cccc(Cl)c1 + Cl (hydrogen chloride): -123.3 | -118.8 | 20.8
COC(=O)CNC(=O)NCc1ccccc1 + O (water) = CO (methanol) + O=C(O)CNC(=O)NCc1ccccc1: 21.4 | 20.0 | -3.5